## Reaction thermochemistry, calculated (isolated molecules, 298.15 K, ±0.6 kcal/mol)

reaction	type	reaction enthalpy (kcal/mol)	Gibbs energy of reaction (kcal/mol)	log10 K
S=C=NCS + ClCl = S=C=NC(S)Cl + Cl	chlorination of a saturated carbon	-25.3	-24.3	17.8
O=C(O)C=C=CC1CC1 + [H][H] = O=C(O)CC=CC1CC1	hydrogenation of the C=C bond	-38.5	-29.7	21.8
O=C(O)C=C=CC1CC1 + [H][H] = O=C(O)C=CCC1CC1	hydrogenation of the C=C bond	-40.4	-31.2	22.8
O=C(O)C=C=CC1CC1 + Cl = O=C(O)C=C(Cl)CC1CC1	addition of hydrogen chloride to the C=C bond	-23.7	-12.4	9.1
O=C(O)C=C=CC1CC1 + [H][H] = CCCC=C=CC(=O)O	opening of the three-membered ring with hydrogen	-35.7	-27.9	20.5
CSc1c[nH]cn1 + ClCl = CSc1nc[nH]c1Cl + Cl	chlorination of the aromatic ring	-25.6	-25.0	18.3
CSc1c[nH]cn1 + OO = CS(=O)c1c[nH]cn1 + O	oxidation of the sulfur atom with hydrogen peroxide	-50.8	-49.1	36.0
CSc1c[nH]cn1 + ClCl = ClCSc1c[nH]cn1 + Cl	chlorination of a saturated carbon	-27.9	-27.1	19.9
CSc1c[nH]cn1 + ClCl = CSc1c[nH]c(Cl)n1 + Cl	chlorination of the aromatic ring	-27.3	-26.9	19.7
NCC1CN=NN1 + ClCl = NCC1NN=NC1Cl + Cl	chlorination of a saturated carbon	-28.3	-27.8	20.4
NCC1CN=NN1 + ClCl = NC(Cl)C1CN=NN1 + Cl	chlorination of a saturated carbon	-35.1	-34.4	25.2
NCC1CN=NN1 + C = CC1CN=NN1 + CN	exchange of groups with methane	6.0	4.0	-2.9